## Bond dissociation enthalpy by substituent (calculated, gas phase, 298.15 K, machine-learned potential, ±0.6 kcal/mol)

substituent: molecule | product | bond dissociation enthalpy (kcal/mol)
chloro: CC(=O)C(Cl)NC(=O)c1ccccc1 | CC(=O)C(Cl)NC(=O)c1c[c]ccc1 + [H] | 113.0
cyano: CC(=O)C(C#N)NC(=O)c1ccccc1 | CC(=O)C(C#N)NC(=O)c1c[c]ccc1 + [H] | 113.0
cyclopropyl: CC(=O)C(NC(=O)c1ccccc1)C1CC1 | CC(=O)C(NC(=O)c1c[c]ccc1)C1CC1 + [H] | 112.7
hydroxy: CC(=O)C(O)NC(=O)c1ccccc1 | CC(=O)C(O)NC(=O)c1c[c]ccc1 + [H] | 112.9
acetyl: CC(=O)C(NC(=O)c1ccccc1)C(C)=O | CC(=O)C(NC(=O)c1c[c]ccc1)C(C)=O + [H] | 112.9
formyl: CC(=O)C(C=O)NC(=O)c1ccccc1 | CC(=O)C(C=O)NC(=O)c1c[c]ccc1 + [H] | 113.0
methoxycarbonyl: COC(=O)C(NC(=O)c1ccccc1)C(C)=O | COC(=O)C(NC(=O)c1c[c]ccc1)C(C)=O + [H] | 112.9
bromo: CC(=O)C(Br)NC(=O)c1ccccc1 | CC(=O)C(Br)NC(=O)c1c[c]ccc1 + [H] | 112.9
carboxy: CC(=O)C(NC(=O)c1ccccc1)C(=O)O | CC(=O)C(NC(=O)c1c[c]ccc1)C(=O)O + [H] | 113.2
isopropyl: CC(=O)C(NC(=O)c1ccccc1)C(C)C | CC(=O)C(NC(=O)c1c[c]ccc1)C(C)C + [H] | 112.8
methylthio: CSC(NC(=O)c1ccccc1)C(C)=O | CSC(NC(=O)c1c[c]ccc1)C(C)=O + [H] | 112.9
methyl: CC(=O)C(C)NC(=O)c1ccccc1 | CC(=O)C(C)NC(=O)c1c[c]ccc1 + [H] | 112.7